Distorted molecules: calculated forces (kJ/mol/Å, ±0.9) and positions (Å); atoms in the order of the SMILES, hydrogens last

# COC/C=C/C=C/C=O

Energy above the relaxed shape: 271.3 kJ/mol

19
forces, positions
C -2.2 -2.0 3.0 0.706 -0.296 3.057
O -0.2 1.1 -6.0 1.940 -0.033 2.422
C 1.9 -6.6 2.1 1.977 -0.533 1.101
C -7.0 14.0 -7.7 1.100 0.247 0.173
C -20.8 -37.0 -12.3 0.127 -0.295 -0.571
C 722.0 466.9 537.3 -0.706 0.480 -1.467
C -686.7 -1291.1 -341.8 -1.619 0.283 -2.225
C -132.4 462.7 -206.2 -2.491 0.834 -3.089
O 31.5 -82.1 42.8 -3.398 0.447 -3.792
H 0.3 -0.3 -1.6 0.778 0.098 4.067
H 0.6 1.3 -0.4 0.513 -1.373 3.103
H -0.4 0.8 0.3 -0.127 0.186 2.540
H -3.4 1.1 -1.1 3.019 -0.454 0.788
H 0.5 0.4 0.3 1.692 -1.592 1.082
H -1.3 -2.8 0.0 1.282 1.317 0.127
H -6.4 -2.3 -4.8 -0.061 -1.362 -0.514
H 94.6 61.8 70.3 -0.515 1.548 -1.517
H 67.2 328.0 -7.2 -1.931 -1.090 -2.222
H -57.3 85.9 -67.2 -2.213 1.904 -3.063

# C/C=N/CCC

Energy above the relaxed shape: 152.4 kJ/mol

17
forces, positions
C -439.6 58.7 323.0 1.939 1.723 1.017
C 1105.0 209.6 -16.0 1.101 0.470 0.900
N -1409.8 -94.5 -64.0 -0.035 0.481 0.891
C 94.8 3.2 111.1 -0.793 -0.828 0.712
C 320.9 121.0 -149.4 -1.703 -0.877 -0.502
C 92.5 -73.3 199.6 -0.870 -0.627 -1.857
H 83.2 -127.7 18.8 1.233 2.625 1.073
H 74.3 31.8 33.8 2.450 1.622 1.952
H 293.7 33.1 -327.5 2.514 1.912 0.238
H 166.1 -234.2 -21.8 1.639 -0.404 0.828
H 53.8 27.4 -69.1 -1.393 -1.010 1.642
H -52.1 36.4 6.3 -0.023 -1.642 0.640
H -57.6 -135.7 -0.6 -2.209 -1.792 -0.561
H -142.6 137.3 26.9 -2.397 -0.109 -0.454
H -56.0 -72.5 14.2 -0.357 0.365 -1.864
H -25.1 -9.3 -69.7 -1.542 -0.697 -2.681
H -101.3 88.9 -15.5 -0.054 -1.420 -1.918

# O=[N+]([O-])/C=C\C=N/F

Energy above the relaxed shape: 126.7 kJ/mol

11
forces, positions
O -0.7 0.8 0.9 -0.879 1.370 1.407
N 5.0 -8.1 -7.1 -0.303 1.850 0.441
O 0.5 2.5 -0.3 -0.224 3.045 0.190
C -6.7 42.5 8.8 0.354 0.972 -0.517
C -30.2 -127.5 45.0 0.346 -0.363 -0.488
C -52.4 -499.2 55.6 -0.295 -1.239 0.481
N -21.1 761.5 75.2 -0.305 -2.775 0.418
F 99.8 -155.9 -166.6 0.396 -2.968 -0.706
H 0.6 -1.3 -0.1 0.851 1.545 -1.282
H 3.8 0.9 -7.4 0.881 -0.850 -1.288
H 1.4 -16.1 -4.0 -0.823 -0.844 1.334

# FC(F)(F)OBCBr

Energy above the relaxed shape: 303.5 kJ/mol

11
forces, positions
F -187.9 -71.7 171.8 0.375 0.521 -2.515
C -387.3 -442.8 -291.3 0.357 1.254 -1.254
F 40.3 -145.3 101.3 -0.769 1.996 -1.261
F 832.3 812.5 -84.8 1.283 1.918 -1.478
O -280.7 41.1 -73.0 0.724 0.461 -0.209
B 347.3 -304.7 726.6 -0.256 -0.437 -0.056
C 247.5 657.2 -168.8 -0.026 -1.361 1.476
Br 46.1 -70.4 -59.7 -1.286 -0.235 2.608
H -374.1 -63.6 -315.8 -1.089 -0.835 -0.544
H -83.4 -300.2 38.7 -0.238 -2.341 1.545
H -200.1 -111.9 -45.0 1.029 -1.019 1.861